**Calculated conformers (isolated molecules, atoms numbered as in the SMILES, hydrogens last, machine-learned potential, ±0.004 eV)**

**CP(C)[C@@H]1[C@@H]2[C@H](C(F)F)CS[C@@]21Br**

conformer: shape | energy above the lowest (eV)
1: C1-P2-C4-C5 -106°; C5-C6-C7-F8 175° | 0.000
2: C1-P2-C4-C5 156°; C5-C6-C7-F8 59° | 0.046
3: C1-P2-C4-C5 -103°; C5-C6-C7-F8 179° | 0.053

**CP(C)[C@@H]1[C@@H]2[C@@H](CCC[C@]2(C=O)P(C)C)NN1CCC(N)=O**

1: C1-P2-C4-C5 -74°; C9-C10-C11-O12 151°; C9-C10-P13-C14 170°; N16-N17-C18-C19 -60°; N17-C18-C19-C20 -65° | 0.000
2: C1-P2-C4-C5 169°; C9-C10-C11-O12 -27°; C9-C10-P13-C14 164°; N16-N17-C18-C19 -71°; N17-C18-C19-C20 -167° | 0.045
3: C1-P2-C4-C5 47°; C9-C10-C11-O12 152°; C9-C10-P13-C14 78°; N16-N17-C18-C19 -177°; N17-C18-C19-C20 -91° | 0.104
4: C1-P2-C4-C5 174°; C9-C10-C11-O12 152°; C9-C10-P13-C14 176°; N16-N17-C18-C19 -172°; N17-C18-C19-C20 -169° | 0.118
5: C1-P2-C4-C5 70°; C9-C10-C11-O12 147°; C9-C10-P13-C14 60°; N16-N17-C18-C19 -77°; N17-C18-C19-C20 -178°; C4 on C5 axial; N16 on C6 equatorial; C11 on C10 axial; P13 on C10 equatorial | 0.231

**CP(C)[C@@H]1[C@H]2[C@@H](CCC[C@@]2(C=O)P(C)C)NN1CCC(N)=O**

1: C1-P2-C4-C5 -179°; C9-C10-C11-O12 22°; C9-C10-P13-C14 -32°; N16-N17-C18-C19 -74°; N17-C18-C19-C20 64°; C4 on C5 equatorial; N16 on C6 equatorial; C11 on C10 equatorial; P13 on C10 axial | 0.000
2: C1-P2-C4-C5 83°; C9-C10-C11-O12 -136°; C9-C10-P13-C14 -143°; N16-N17-C18-C19 -159°; N17-C18-C19-C20 74° | 0.096
3: C1-P2-C4-C5 140°; C9-C10-C11-O12 -147°; C9-C10-P13-C14 -73°; N16-N17-C18-C19 -58°; N17-C18-C19-C20 -53° | 0.264
4: C1-P2-C4-C5 156°; C9-C10-C11-O12 143°; C9-C10-P13-C14 51°; N16-N17-C18-C19 -65°; N17-C18-C19-C20 -72° | 0.271
5: C1-P2-C4-C5 77°; C9-C10-C11-O12 13°; C9-C10-P13-C14 18°; N16-N17-C18-C19 -62°; N17-C18-C19-C20 81° | 0.422

**CP(C)[C@@H]1[C@H]2[C@@H](CCC[C@]2(C=O)P(C)C)NN1CCC(N)=O**

1: C1-P2-C4-C5 -173°; C9-C10-C11-O12 -25°; C9-C10-P13-C14 156°; N16-N17-C18-C19 -161°; N17-C18-C19-C20 73°; C4 on C5 equatorial; N16 on C6 equatorial; C11 on C10 axial; P13 on C10 equatorial | 0.000
2: C1-P2-C4-C5 -177°; C9-C10-C11-O12 54°; C9-C10-P13-C14 41°; N16-N17-C18-C19 -73°; N17-C18-C19-C20 64°; C4 on C5 equatorial; N16 on C6 equatorial; C11 on C10 axial; P13 on C10 equatorial | 0.175
3: C1-P2-C4-C5 161°; C9-C10-C11-O12 -28°; C9-C10-P13-C14 159°; N16-N17-C18-C19 -69°; N17-C18-C19-C20 -176°; C4 on C5 equatorial; N16 on C6 equatorial; C11 on C10 axial; P13 on C10 equatorial | 0.184
4: C1-P2-C4-C5 -180°; C9-C10-C11-O12 41°; C9-C10-P13-C14 57°; N16-N17-C18-C19 -63°; N17-C18-C19-C20 -51° | 0.334
5: C1-P2-C4-C5 78°; C9-C10-C11-O12 32°; C9-C10-P13-C14 79°; N16-N17-C18-C19 62°; N17-C18-C19-C20 -178° | 0.375

**CP(C)[C@@H]1[C@@H]2CCC[C@@H](B(O)O)[C@@H]2S[C@@]1(S)C#N**

1: C1-P2-C4-C5 -165°; C8-C9-B10-O11 137°; C9-B10-O11-H34 177°; C9-B10-O12-H35 2°; S14-C15-S16-H37 62°; C4 on C5 equatorial; B10 on C9 axial; S14 on C13 axial | 0.000
2: C1-P2-C4-C5 -163°; C8-C9-B10-O11 135°; C9-B10-O11-H34 178°; C9-B10-O12-H35 2°; S14-C15-S16-H37 172°; C4 on C5 equatorial; B10 on C9 axial; S14 on C13 axial | 0.018
3: C1-P2-C4-C5 -163°; C8-C9-B10-O11 162°; C9-B10-O11-H34 0°; C9-B10-O12-H35 -176°; S14-C15-S16-H37 61°; C4 on C5 equatorial; B10 on C9 axial; S14 on C13 axial | 0.056
4: C1-P2-C4-C5 -162°; C8-C9-B10-O11 136°; C9-B10-O11-H34 177°; C9-B10-O12-H35 -178°; S14-C15-S16-H37 170°; C4 on C5 equatorial; B10 on C9 axial; S14 on C13 axial | 0.128
5: C1-P2-C4-C5 -163°; C8-C9-B10-O11 168°; C9-B10-O11-H34 0°; C9-B10-O12-H35 3°; S14-C15-S16-H37 168°; C4 on C5 equatorial; B10 on C9 axial; S14 on C13 axial | 0.181

**CP(C)[C@@H]1[C@@H]2CCC[C@H](B(O)O)[C@@H]2S[C@@]1(S)C#N**

1: C1-P2-C4-C5 -63°; C8-C9-B10-O11 173°; C9-B10-O11-H34 178°; C9-B10-O12-H35 -2°; S14-C15-S16-H37 170°; C4 on C5 equatorial; B10 on C9 equatorial; S14 on C13 axial | 0.000
2: C1-P2-C4-C5 -65°; C8-C9-B10-O11 175°; C9-B10-O11-H34 178°; C9-B10-O12-H35 -2°; S14-C15-S16-H37 -65°; C4 on C5 equatorial; B10 on C9 equatorial; S14 on C13 axial | 0.035
3: C1-P2-C4-C5 -63°; C8-C9-B10-O11 2°; C9-B10-O11-H34 179°; C9-B10-O12-H35 179°; S14-C15-S16-H37 62°; C4 on C5 equatorial; B10 on C9 equatorial; S14 on C13 axial | 0.097
4: C1-P2-C4-C5 -61°; C8-C9-B10-O11 -114°; C9-B10-O11-H34 1°; C9-B10-O12-H35 -178°; S14-C15-S16-H37 58° | 0.262
5: C1-P2-C4-C5 -159°; C8-C9-B10-O11 64°; C9-B10-O11-H34 -178°; C9-B10-O12-H35 1°; S14-C15-S16-H37 173° | 0.282